Computed conformers (gas phase, atoms numbered as in the SMILES, hydrogens last, ±0.4 kJ/mol)

C[Si](C)(C)N1CCCCC1

| conformer | shape | ΔE (kJ/mol) |
| --- | --- | --- |
| 1 | C1-Si2-N5-C6 47°; Si2 on N5 equatorial | 0.0 |
| 2 | C1-Si2-N5-C6 -50° | 23.6 |
| 3 | C1-Si2-N5-C6 -36° | 27.0 |

Cl[C@H]1C=C[C@@H](c2cccs2)C=C1

| conformer | shape | ΔE (kJ/mol) |
| --- | --- | --- |
| 1 | C4-C5-C6-C7 -116° | 0.0 |
| 2 | C4-C5-C6-C7 63° | 0.5 |

Cl[C@H]1C=C[C@H](c2cccs2)C=C1

| conformer | shape | ΔE (kJ/mol) |
| --- | --- | --- |
| 1 | C4-C5-C6-C7 117° | 0.0 |
| 2 | C4-C5-C6-C7 -63° | 2.5 |

CS[C@@H](O)[C@H](N)c1c(C(N)=O)ccc(Br)c1C(F)(F)F

| conformer | shape | ΔE (kJ/mol) |
| --- | --- | --- |
| 1 | C1-S2-C3-O4 126°; S2-C3-O4-H25 -40°; S2-C3-C5-N6 -174°; C3-C5-N6-H27 167°; C3-C5-C7-C8 49°; hydrogen bond N10-H···N6 1.90 Å | 0.0 |
| 2 | C1-S2-C3-O4 62°; S2-C3-O4-H25 80°; S2-C3-C5-N6 -44°; C3-C5-N6-H27 96°; C3-C5-C7-C8 97°; hydrogen bond O4-H···O11 1.79 Å; hydrogen bond N6-H···O11 2.26 Å | 0.6 |
| 3 | C1-S2-C3-O4 -57°; S2-C3-O4-H25 -51°; S2-C3-C5-N6 -178°; C3-C5-N6-H27 167°; C3-C5-C7-C8 45°; hydrogen bond N10-H···N6 1.91 Å | 0.8 |
| 4 | C1-S2-C3-O4 71°; S2-C3-O4-H25 39°; S2-C3-C5-N6 -174°; C3-C5-N6-H27 -74°; C3-C5-C7-C8 -130°; hydrogen bond N10-H···N6 2.02 Å | 7.7 |
| 5 | C1-S2-C3-O4 57°; S2-C3-O4-H25 70°; S2-C3-C5-N6 -54°; C3-C5-N6-H27 52°; C3-C5-C7-C8 70°; hydrogen bond N10-H···N6 1.83 Å | 22.2 |

O=C(O)Cc1ccc(CCO)cc1

| conformer | shape | ΔE (kJ/mol) |
| --- | --- | --- |
| 1 | O1-C2-O3-H14 -2°; O1-C2-C4-C5 93°; C2-C4-C5-C6 100°; C7-C8-C9-C10 93°; C8-C9-C10-O11 -62° | 0.0 |
| 2 | O1-C2-O3-H14 0°; O1-C2-C4-C5 2°; C2-C4-C5-C6 94°; C7-C8-C9-C10 95°; C8-C9-C10-O11 -62° | 1.5 |
| 3 | O1-C2-O3-H14 2°; O1-C2-C4-C5 -97°; C2-C4-C5-C6 87°; C7-C8-C9-C10 87°; C8-C9-C10-O11 179° | 4.9 |
| 4 | O1-C2-O3-H14 -2°; O1-C2-C4-C5 94°; C2-C4-C5-C6 -80°; C7-C8-C9-C10 88°; C8-C9-C10-O11 177° | 5.2 |
| 5 | O1-C2-O3-H14 0°; O1-C2-C4-C5 1°; C2-C4-C5-C6 -90°; C7-C8-C9-C10 -89°; C8-C9-C10-O11 180° | 6.6 |

FCC(=S)c1ccc(C(F)(F)F)cc1

| conformer | shape | ΔE (kJ/mol) |
| --- | --- | --- |
| 1 | F1-C2-C3-S4 -138°; C2-C3-C5-C6 -164°; C7-C8-C9-F10 56° | 0.0 |
| 2 | F1-C2-C3-S4 141°; C2-C3-C5-C6 -21°; C7-C8-C9-F10 -36° | 0.1 |
| 3 | F1-C2-C3-S4 140°; C2-C3-C5-C6 -19°; C7-C8-C9-F10 49° | 0.2 |